**Computed geometry (isolated molecules, Å, at the energy minimum)**

CC(=O)CNC(=O)c1cccc(O)c1, C10H11NO3:

25
C10H11NO3
O 3.33 -0.18 -3.75
C 0.65 -2.22 -2.40
C -0.93 1.03 2.01
H -0.91 2.10 1.79
C 0.95 -0.32 -0.96
O 1.40 1.38 0.65
H -3.90 1.01 3.82
C 1.98 0.14 -1.78
O -2.96 -0.18 1.80
H -2.26 1.09 4.51
C 1.67 -1.77 -3.23
H -2.85 2.41 3.51
C -2.33 0.64 2.42
N -0.53 0.26 0.87
H 1.97 -2.32 -4.11
C -2.88 1.33 3.64
H 2.49 1.05 -1.51
H -0.49 -1.90 -0.62
C 2.33 -0.59 -2.91
H -1.23 -0.35 0.48
H 0.15 -3.15 -2.63
C 0.64 0.51 0.25
H -0.25 0.89 2.85
H 3.70 0.63 -3.42
C 0.29 -1.51 -1.26

Rotational constants (GHz): 1.931, 0.289, 0.255

C=CC[C@@H]1C(=O)N[C@H]1c1ccco1, C10H11NO2:

24
C10H11NO2
C -0.69 -0.00 2.06
H 2.43 0.25 -1.94
H 1.30 0.85 2.26
O -1.30 -0.01 3.09
C 2.47 -2.67 -0.48
H 0.40 1.08 -0.31
N 0.57 0.42 1.72
H -2.03 2.38 -1.83
H -1.04 -1.48 0.48
H -2.27 2.10 1.22
H 2.66 -3.68 -0.17
H -2.12 3.74 -0.57
C -0.99 -0.40 0.60
C -2.19 0.29 -0.04
C -2.20 1.77 0.18
C 0.43 0.17 0.28
C 2.98 -1.88 -1.45
C 1.42 -0.76 -0.31
H 3.75 -2.15 -2.16
C 2.30 -0.63 -1.34
H -2.20 0.08 -1.11
O 1.51 -2.01 0.22
H -3.09 -0.15 0.39
C -2.10 2.68 -0.79

Rotational constants (GHz): 1.417, 0.516, 0.427